# Calculated isomers (isolated molecules, 298.15 K)

## C7H10O2S (±0.02 eV)

isomer                  ΔH relative to the lowest isomer listed (eV)
CSC(=C=O)CCC(C)=O       0.000
CSCC(=C=O)CC(C)=O       0.086
CC#CC[C@@H](S)OC(C)=O   0.350
C#CCC[C@@H](S)OC(C)=O   0.456
C#CC[C@@H](CS)OC(C)=O   0.470
C=CCCC(=C=O)[S@@](C)=O  1.396

## C18H35N2OP (±0.014 eV)

isomer                                                           ΔH relative to the lowest isomer listed (eV)
CP(C)[C@@H]1CCC[C@H]([C@@H](O)[C@@H]2C[C@@H]3CCCCN[C@H]3CN2)C1   0.000
CP(C)[C@@H]1CCC[C@@H]([C@@H](O)[C@H]2C[C@H]3CCCCN[C@@H]3CN2)C1   0.106
CP(C)[C@@H]1CCC[C@@H]([C@H](O)[C@@H]2C[C@H]3CCCCN[C@H]3CN2)C1    0.125
CP(C)[C@@H]1CCC[C@@H]([C@@H](O)[C@@H]2C[C@H]3CCCCN[C@@H]3CN2)C1  0.352

## C10H16OS2 (±0.01 eV)

isomer                             ΔH relative to the lowest isomer listed (eV)
C=C[C@@H](S/C=C/C1CCC1)[S@](C)=O   0.000
C=C[C@@H](S/C=C/C1CCC1)[S@@](C)=O  0.002
C=C[C@@H](S/C=C\C1CCC1)[S@](C)=O   0.014
C=C[C@@H](S/C=C\C1CCC1)[S@@](C)=O  0.030

## C11H9F2NO (±0.011 eV)

isomer                            ΔH relative to the lowest isomer listed (eV)
N#Cc1ccc(/C=C/[C@@H](O)C(F)F)cc1  0.000
N#Cc1ccc(/C=C\[C@@H](O)C(F)F)cc1  0.112

## C13H22N4O5S (±0.014 eV)

isomer                                                            ΔH relative to the lowest isomer listed (eV)
N[C@@H]1C[C@H]2C[C@@H](S(=O)(=O)c3nnco3)CC[C@@H]2[C@H]1N(O)CCO    0.000
N[C@@H]1C[C@H]2C[C@@H](S(=O)(=O)c3nnco3)CC[C@H]2[C@@H]1N(O)CCO    0.088
N[C@@H]1C[C@@H]2C[C@@H](S(=O)(=O)c3nnco3)CC[C@@H]2[C@@H]1N(O)CCO  0.132
N[C@@H]1C[C@H]2C[C@@H](S(=O)(=O)c3nnco3)CC[C@H]2[C@H]1N(O)CCO     0.277

## C9H18N2O (±0.01 eV)

isomer                           ΔH relative to the lowest isomer listed (eV)
CN(C)[C@@H]1CC[C@@H](N(C)C)C1=O  0.000
CN(C)[C@@H]1CC[C@H](N(C)C)C1=O   0.003

## C8H12F3NO (±0.01 eV)

isomer                                 ΔH relative to the lowest isomer listed (eV)
N[C@@]12CC[C@@H](OC(F)(F)F)[C@@H]1CC2  0.000
N[C@@]12CC[C@@H]1[C@H](OC(F)(F)F)CC2   0.024
N[C@@]12CC[C@H](OC(F)(F)F)[C@H]1CC2    1.009
N[C@]12CC[C@@H]1[C@H](OC(F)(F)F)CC2    1.059

## C15H25N3O2S (±0.013 eV)

isomer                                       ΔH relative to the lowest isomer listed (eV)
CNCC(=O)N[C@@H]1CCCC[C@H](Sc2cc[nH]c2OC)C1   0.000
CNCC(=O)N[C@@H]1CCCC[C@@H](Sc2cc[nH]c2OC)C1  0.048